# Conformers, computed (isolated molecules, atoms numbered as in the SMILES, hydrogens last, from a machine-learned potential, ±0.4 kJ/mol)

## CO[C@@]12NCCC[C@@H]1CSCS2

conformer	shape	ΔE (kJ/mol)
1	C1-O2-C3-N4 -172°; O2 on C3 axial; S12 on C3 equatorial; C9 on C8 axial; O2 on C3 equatorial; N4 on C3 axial; C7 on C8 equatorial	0.0
2	C1-O2-C3-N4 53°	11.7
3	C1-O2-C3-N4 177°	18.9
4	C1-O2-C3-N4 57°	21.4
5	C1-O2-C3-N4 46°	29.8

## CO[C@@]12NCN[C@@H]1CC[C@@H](N(C)C)[C@@H]2F

conformer	shape	ΔE (kJ/mol)
1	C1-O2-C3-N4 57°; C9-C10-N11-C12 75°; O2 on C3 equatorial; N4 on C3 axial; N6 on C7 equatorial; N11 on C10 equatorial; F15 on C14 equatorial	0.0
2	C1-O2-C3-N4 62°; C9-C10-N11-C12 -162°	4.4
3	C1-O2-C3-N4 -42°; C9-C10-N11-C12 70°	8.4
4	C1-O2-C3-N4 -50°; C9-C10-N11-C12 74°	11.1
5	C1-O2-C3-N4 62°; C9-C10-N11-C12 80°	11.5

## CO[C@@]12NCN[C@@H]1CC[C@@H](N(C)C)[C@H]2F

conformer	shape	ΔE (kJ/mol)
1	C1-O2-C3-N4 64°; C9-C10-N11-C12 -63°	0.0
2	C1-O2-C3-N4 69°; C9-C10-N11-C12 -80°; O2 on C3 equatorial; N4 on C3 axial; N6 on C7 equatorial; N11 on C10 equatorial; F15 on C14 axial	4.1
3	C1-O2-C3-N4 69°; C9-C10-N11-C12 -169°; O2 on C3 equatorial; N4 on C3 axial; N6 on C7 equatorial; N11 on C10 equatorial; F15 on C14 axial	5.0
4	C1-O2-C3-N4 -144°; C9-C10-N11-C12 -74°; O2 on C3 equatorial; N4 on C3 axial; N6 on C7 equatorial; N11 on C10 equatorial; F15 on C14 axial	6.7
5	C1-O2-C3-N4 67°; C9-C10-N11-C12 162°; O2 on C3 equatorial; N4 on C3 axial; N6 on C7 equatorial; N11 on C10 equatorial; F15 on C14 axial	9.3